Calculated acidities (gas phase, 298.15 K, ±2 kJ/mol):

C#CCC=NCOC(C)=O

| ion formed | atom | deprotonation enthalpy (kJ/mol) |
| --- | --- | --- |
| C#CCC=NCOC([CH2-])=O | C | 1524.5 |
| [C-]#CCC=NCOC(C)=O | C | 1561.1 |

CNC(=O)Cc1ccc(N)cc1

| ion formed | atom | deprotonation enthalpy (kJ/mol) |
| --- | --- | --- |
| CNC(=O)Cc1ccc([NH-])cc1 | N | 1502.6 |
| C[N-]C(=O)Cc1ccc(N)cc1 | N | 1504.4 |
| CNC(=O)[CH-]c1ccc(N)cc1 | C | 1522.9 |